**Reaction thermochemistry, computed (isolated molecules, 298.15 K, ±1.7 to 6 kJ/mol)**

| reaction | reaction enthalpy (kJ/mol) |
| --- | --- |
| CSC=NOC(=O)CCC#N + OO = CS(=O)C=NOC(=O)CCC#N + O | -177.3 |
| CSC=NOC(=O)CCC#N + [H][H] = CSCNOC(=O)CCC#N | -77.7 |
| CSC=NOC(=O)CCC#N + C = CCCC#N + CSC=NOC=O | 32.1 |
| CSC=NOC(=O)CCC#N + C = C#N + CCCC(=O)ON=CSC | 37.9 |
| O=C(Nc1ccccc1)C(Cn1nccn1)OC#Cc1cnsc1 + [H][H] = O=C(Nc1ccccc1)C(Cn1nccn1)OC=Cc1cnsc1 | -227.0 |
| O=C(Nc1ccccc1)C(Cn1nccn1)OC#Cc1cnsc1 + O[N+](=O)[O-] = O=C(Nc1ccccc1[N+](=O)[O-])C(Cn1nccn1)OC#Cc1cnsc1 + O | -121.4 |
| O=C(Nc1ccccc1)C(Cn1nccn1)OC#Cc1cnsc1 + C = CC(OC#Cc1cnsc1)C(=O)Nc1ccccc1 + Cn1nccn1 | 12.5 |
| O=C(Nc1ccccc1)C(Cn1nccn1)OC#Cc1cnsc1 + ClCl = O=C(Nc1ccccc1)C(Cn1nccn1)OC#Cc1csnc1Cl + Cl | -121.1 |
| OB(O)C1CCNC(C=CCn2cnc(S)n2)C1 + BrBr = OB(O)C1CCNC(C(Br)C(Br)Cn2cnc(S)n2)C1 | -104.5 |
| OB(O)C1CCNC(C=CCn2cnc(S)n2)C1 + C=CC=C = OB(O)C1CCNC(C2CC=CCC2Cn2cnc(S)n2)C1 | -150.1 |
| OB(O)C1CCNC(C=CCn2cnc(S)n2)C1 + C = C=CCn1cnc(S)n1 + CC1CC(B(O)O)CCN1 | 37.9 |
| OB(O)C1CCNC(C=CCn2cnc(S)n2)C1 + O = OB(O)C1CCNC(C(O)CCn2cnc(S)n2)C1 | -37.8 |
| CC(N)N + C = CC + NCN | 26.1 |
| CC(N)N + ClCl = NC(N)CCl + Cl | -123.0 |
| CC(N)N + ClCl = CC(N)(N)Cl + Cl | -158.4 |